Binding of pairs of molecules (calculated, isolated molecules, best geometry found, against the relaxed molecules far apart, machine-learned potential, ±0.004 eV)

pair	binding energy (eV)	closest contact
O=C1CC1 with C	0.057	H···H 2.58 Å

13
O=C1CC1 and C, binding energy 0.057 eV
O 2.016 -0.552 -0.886
C 1.166 -0.925 -0.132
C 0.595 -0.867 1.216
C -0.024 -1.755 0.078
H 1.107 -1.378 2.019
H 0.044 0.018 1.501
H 0.099 -2.825 0.162
H -0.963 -1.426 -0.343
C -0.807 1.942 -0.721
H -1.112 1.009 -1.188
H -1.109 2.771 -1.353
H -1.284 2.039 0.251
H 0.273 1.951 -0.605